Computed enthalpies of isomers (isolated molecules, 298.15 K, ±0.9 kJ/mol):

C8H16FN:

isomer	ΔH relative to the lowest isomer listed (kJ/mol)
CN(C)[C@@H]1CCCC[C@@H]1F	2.7
CN(C)[C@@H]1CCCC[C@H]1F	0.0

C10H14F2S:

isomer	ΔH relative to the lowest isomer listed (kJ/mol)
C=C[C@@H](S/C=C\C1CCC1)C(F)F	0.0
C=C[C@@H](S/C=C/C1CCC1)C(F)F	1.0

C10H15N:

isomer	ΔH relative to the lowest isomer listed (kJ/mol)
N#C[C@@H]1CCC[C@@H](C2CC2)C1	0.0
N#C[C@@H]1CCC[C@H](C2CC2)C1	0.9